Computed vibrations (isolated molecules, harmonic):

C=C[C@@H](OC(C)=O)S/C=C/SC, C8H12O2S2

Harmonic vibrations (cm^-1): 33, 40, 60, 63, 69, 97, 104, 168, 186, 215, 240, 247, 290, 301, 347, 373, 389, 438, 507, 592, 621, 647, 728, 782, 814, 831, 858, 923, 941, 951, 956, 981, 1003, 1009, 1016, 1056, 1069, 1183, 1230, 1253, 1265, 1310, 1315, 1346, 1360, 1408, 1464, 1477, 1479, 1487, 1495, 1594, 1694, 1792, 3044, 3060, 3122, 3136, 3141, 3151, 3153, 3174, 3180, 3180, 3197, 3246
Zero-point energy: 117.1 kcal/mol
Entropy at 298.15 K (vibrations below 60 cm^-1 counted as 60): 518.8 J/(mol K)
Rotational constants (GHz): 1.158, 0.444, 0.369

C=C[C@@H](OC(F)(F)F)S/C=C\Cl, C6H6ClF3OS

Harmonic vibrations (cm^-1): 18, 30, 49, 72, 83, 125, 163, 178, 230, 294, 381, 423, 434, 482, 527, 572, 588, 634, 666, 667, 703, 726, 808, 856, 891, 897, 960, 983, 1018, 1038, 1134, 1187, 1201, 1255, 1271, 1311, 1322, 1326, 1390, 1450, 1626, 1691, 3076, 3165, 3190, 3194, 3236, 3261
Zero-point energy: 72.6 kcal/mol
Entropy at 298.15 K (vibrations below 60 cm^-1 counted as 60): 480.0 J/(mol K)
Rotational constants (GHz): 1.205, 0.362, 0.316

C=C[C@@H](OC(F)(F)F)S/C=C/c1ccc(N)cc1, C12H12F3NOS

Harmonic vibrations (cm^-1): 16, 18, 26, 45, 56, 69, 94, 112, 167, 174, 207, 231, 259, 290, 295, 343, 366, 403, 415, 431, 448, 486, 514, 528, 542, 586, 607, 633, 652, 661, 700, 727, 790, 793, 818, 826, 848, 854, 875, 896, 950, 955, 970, 977, 981, 1016, 1031, 1037, 1090, 1130, 1146, 1193, 1198, 1226, 1247, 1268, 1271, 1310, 1312, 1320, 1322, 1345, 1360, 1390, 1449, 1468, 1557, 1622, 1654, 1655, 1673, 1692, 3076, 3151, 3163, 3170, 3170, 3174, 3184, 3186, 3192, 3260, 3571, 3675
Zero-point energy: 139.5 kcal/mol
Entropy at 298.15 K (vibrations below 60 cm^-1 counted as 60): 575.3 J/(mol K)
Rotational constants (GHz): 0.742, 0.146, 0.141

C=C[C@@H](OC)S/C=C\Br, C6H9BrOS

Harmonic vibrations (cm^-1): 23, 62, 81, 96, 123, 162, 208, 232, 279, 382, 407, 446, 536, 560, 625, 654, 656, 768, 831, 892, 952, 959, 989, 1018, 1116, 1161, 1169, 1186, 1231, 1270, 1304, 1321, 1366, 1446, 1479, 1498, 1519, 1614, 1688, 2996, 3016, 3088, 3155, 3161, 3177, 3185, 3239, 3258
Zero-point energy: 86.6 kcal/mol
Entropy at 298.15 K (vibrations below 60 cm^-1 counted as 60): 447.3 J/(mol K)
Rotational constants (GHz): 2.043, 0.404, 0.372

C=C[C@@H](OC)S/C=C\C(N)=O, C7H11NO2S

Harmonic vibrations (cm^-1): 36, 59, 82, 85, 113, 117, 135, 175, 213, 232, 287, 323, 358, 394, 452, 518, 548, 565, 624, 679, 716, 747, 796, 800, 926, 948, 950, 960, 990, 1020, 1088, 1117, 1160, 1186, 1211, 1232, 1268, 1316, 1322, 1366, 1429, 1446, 1479, 1498, 1519, 1625, 1625, 1686, 1738, 2992, 3015, 3086, 3152, 3160, 3171, 3183, 3189, 3257, 3614, 3754
Zero-point energy: 109.7 kcal/mol
Entropy at 298.15 K (vibrations below 60 cm^-1 counted as 60): 479.7 J/(mol K)
Rotational constants (GHz): 1.825, 0.493, 0.453

C=C[C@@H](OC)S/C=C/C1CC1, C9H14OS

Harmonic vibrations (cm^-1): 25, 40, 61, 95, 108, 128, 155, 203, 218, 231, 277, 348, 369, 414, 425, 481, 564, 625, 765, 780, 801, 827, 832, 893, 920, 946, 954, 969, 981, 989, 1015, 1052, 1076, 1117, 1130, 1157, 1177, 1186, 1204, 1219, 1229, 1262, 1264, 1313, 1320, 1365, 1394, 1446, 1474, 1477, 1497, 1512, 1521, 1674, 1689, 2994, 3013, 3084, 3137, 3145, 3150, 3150, 3161, 3165, 3173, 3184, 3232, 3246, 3258
Zero-point energy: 131.9 kcal/mol
Entropy at 298.15 K (vibrations below 60 cm^-1 counted as 60): 478.5 J/(mol K)
Rotational constants (GHz): 1.686, 0.437, 0.399